Calculated conformers (isolated molecules, atoms numbered as in the SMILES, hydrogens last, ±0.004 eV)

**COc1ccc([C@@H]2C=C[C@@H](Cl)C=C2)cc1**

{"conformer": "1", "shape": "C1-O2-C3-C4 0°; C5-C6-C7-C8 -118°", "relative_energy_ev": 0.000}
{"conformer": "2", "shape": "C1-O2-C3-C4 -2°; C5-C6-C7-C8 -130°", "relative_energy_ev": 0.004}
{"conformer": "3", "shape": "C1-O2-C3-C4 -180°; C5-C6-C7-C8 -118°", "relative_energy_ev": 0.005}

**C[Si](C)(C/C=N/O)[C@H]1CCc2ccc(/C=N/c3nnn[nH]3)cc2C1**

{"conformer": "1", "shape": "C1-Si2-C4-C5 -175°; Si2-C4-C5-N6 104°; C5-N6-O7-H34 -178°; C1-Si2-C8-C9 -56°; C13-C14-C15-N16 0°", "relative_energy_ev": 0.000}
{"conformer": "2", "shape": "C1-Si2-C4-C5 -171°; Si2-C4-C5-N6 -100°; C5-N6-O7-H34 178°; C1-Si2-C8-C9 -59°; C13-C14-C15-N16 179°", "relative_energy_ev": 0.038}
{"conformer": "3", "shape": "C1-Si2-C4-C5 67°; Si2-C4-C5-N6 -102°; C5-N6-O7-H34 178°; C1-Si2-C8-C9 -173°; C13-C14-C15-N16 -178°", "relative_energy_ev": 0.046}
{"conformer": "4", "shape": "C1-Si2-C4-C5 167°; Si2-C4-C5-N6 94°; C5-N6-O7-H34 -177°; C1-Si2-C8-C9 41°; C13-C14-C15-N16 -1°", "relative_energy_ev": 0.055}
{"conformer": "5", "shape": "C1-Si2-C4-C5 62°; Si2-C4-C5-N6 2°; C5-N6-O7-H34 180°; C1-Si2-C8-C9 -175°; C13-C14-C15-N16 0°", "relative_energy_ev": 0.068}

**C[Si](C)(C/C=N/O)[C@H]1CCc2ccc(/C=N\c3nnn[nH]3)cc2C1**

{"conformer": "1", "shape": "C1-Si2-C4-C5 175°; Si2-C4-C5-N6 -104°; C5-N6-O7-H34 176°; C1-Si2-C8-C9 -60°; C13-C14-C15-N16 164°", "relative_energy_ev": 0.000}
{"conformer": "2", "shape": "C1-Si2-C4-C5 173°; Si2-C4-C5-N6 -104°; C5-N6-O7-H34 177°; C1-Si2-C8-C9 -64°; C13-C14-C15-N16 160°", "relative_energy_ev": 0.001}
{"conformer": "3", "shape": "C1-Si2-C4-C5 63°; Si2-C4-C5-N6 103°; C5-N6-O7-H34 -178°; C1-Si2-C8-C9 66°; C13-C14-C15-N16 -3°", "relative_energy_ev": 0.016}
{"conformer": "4", "shape": "C1-Si2-C4-C5 -66°; Si2-C4-C5-N6 -103°; C5-N6-O7-H34 177°; C1-Si2-C8-C9 176°; C13-C14-C15-N16 20°", "relative_energy_ev": 0.020}
{"conformer": "5", "shape": "C1-Si2-C4-C5 -64°; Si2-C4-C5-N6 -102°; C5-N6-O7-H34 177°; C1-Si2-C8-C9 178°; C13-C14-C15-N16 -17°", "relative_energy_ev": 0.024}

**C[Si](C)(C/C=N\O)[C@H]1CCc2ccc(/C=N/c3nnn[nH]3)cc2C1**

{"conformer": "1", "shape": "C1-Si2-C4-C5 -58°; Si2-C4-C5-N6 -93°; C5-N6-O7-H34 -177°; C1-Si2-C8-C9 -79°; C13-C14-C15-N16 -179°", "relative_energy_ev": 0.000}
{"conformer": "2", "shape": "C1-Si2-C4-C5 61°; Si2-C4-C5-N6 -92°; C5-N6-O7-H34 -178°; C1-Si2-C8-C9 -56°; C13-C14-C15-N16 0°", "relative_energy_ev": 0.003}
{"conformer": "3", "shape": "C1-Si2-C4-C5 57°; Si2-C4-C5-N6 -92°; C5-N6-O7-H34 -178°; C1-Si2-C8-C9 61°; C13-C14-C15-N16 0°", "relative_energy_ev": 0.003}
{"conformer": "4", "shape": "C1-Si2-C4-C5 59°; Si2-C4-C5-N6 -92°; C5-N6-O7-H34 -178°; C1-Si2-C8-C9 -175°; C13-C14-C15-N16 179°", "relative_energy_ev": 0.010}

**NC/C(=N/O)[C@H]1CO1**

{"conformer": "1", "shape": "H9-N1-C2-C3 61°; N1-C2-C3-N4 109°; C3-N4-O5-H13 179°; C2-C3-C6-C7 -59°", "relative_energy_ev": 0.000}
{"conformer": "2", "shape": "H9-N1-C2-C3 -171°; N1-C2-C3-N4 -103°; C3-N4-O5-H13 177°; C2-C3-C6-C7 -51°", "relative_energy_ev": 0.039}
{"conformer": "3", "shape": "H9-N1-C2-C3 58°; N1-C2-C3-N4 -3°; C3-N4-O5-H13 178°; C2-C3-C6-C7 -61°", "relative_energy_ev": 0.050}
{"conformer": "4", "shape": "H9-N1-C2-C3 -170°; N1-C2-C3-N4 116°; C3-N4-O5-H13 177°; C2-C3-C6-C7 -65°; hydrogen bond N1-H···O8 2.29 Å", "relative_energy_ev": 0.061}
{"conformer": "5", "shape": "H9-N1-C2-C3 -76°; N1-C2-C3-N4 105°; C3-N4-O5-H13 179°; C2-C3-C6-C7 -82°", "relative_energy_ev": 0.111}

**CCc1nc(/C=N/c2ccccc2N(C)C)c[nH]1**

{"conformer": "1", "shape": "C1-C2-C3-N4 -32°; N4-C5-C6-N7 179°; C6-N7-C8-C9 114°; C12-C13-N14-C15 116°", "relative_energy_ev": 0.000}
{"conformer": "2", "shape": "C1-C2-C3-N4 -87°; N4-C5-C6-N7 -178°; C6-N7-C8-C9 -112°; C12-C13-N14-C15 13°", "relative_energy_ev": 0.005}
{"conformer": "3", "shape": "C1-C2-C3-N4 -101°; N4-C5-C6-N7 178°; C6-N7-C8-C9 -117°; C12-C13-N14-C15 -116°", "relative_energy_ev": 0.006}
{"conformer": "4", "shape": "C1-C2-C3-N4 107°; N4-C5-C6-N7 180°; C6-N7-C8-C9 -116°; C12-C13-N14-C15 -115°", "relative_energy_ev": 0.006}